## Geometry, calculated (isolated molecules, Å, at the energy minimum)

32
C11H17N3O
C 0.1879 2.2362 1.3005
H -2.4417 -2.4605 2.1600
H 4.1369 1.7324 0.6656
C -0.7805 1.0012 -0.5122
C 1.6366 0.9754 -0.1649
H -1.6330 -0.1744 -1.8985
C -3.1202 0.3179 -0.6224
H 2.3027 2.1377 1.5402
C -2.7163 -1.9749 0.0566
H -3.2683 -3.6847 1.1813
C 2.9948 -0.5366 -1.4931
H 4.0436 -0.7390 -1.6913
N 2.9022 0.5730 -0.5685
H -1.5335 -3.4580 1.0025
H 4.9004 0.3423 -0.0833
O -2.6578 -2.3148 -1.1142
H -2.8368 -0.4102 1.3543
C 1.4608 1.8131 0.9510
H 3.8124 0.1100 1.2983
H 0.0714 2.8892 2.1549
N -3.0369 -0.7000 0.4137
C 0.4953 0.5634 -0.8673
H 2.5276 -1.4507 -1.1068
H -3.5175 1.2206 -0.1679
C -2.4726 -2.9425 1.1857
C -0.9390 1.8485 0.5865
C 3.9847 0.6923 0.3850
H -3.8219 -0.0279 -1.3754
N -1.8729 0.5964 -1.2918
H -1.9130 2.2172 0.8730
H 0.5816 -0.1064 -1.7102
H 2.5228 -0.2861 -2.4415

Structure: CC(=O)NCNc1cccc(N(C)C)c1

30
C10H14N2O3S
C 0.6320 2.1836 2.5151
H 2.1098 1.5516 -0.3705
H -0.3863 1.6707 4.3035
H 1.7178 3.1424 0.2818
H 1.2798 -4.0568 -2.8529
C -2.6465 -0.2182 -1.1674
H -3.7163 -0.1748 -1.3131
H 0.8036 0.4458 3.8036
H 1.3745 -2.2796 -3.0283
C -0.6171 -1.4505 -1.0167
H -2.5178 -2.3705 -1.3916
N 1.3518 1.5494 1.5489
C -1.9885 -1.4448 -1.2237
S 0.2638 -2.9781 -1.0716
O 0.0849 3.2526 2.2948
C -1.9475 0.9496 -0.9095
H -0.4894 2.8482 -0.0835
C 0.7353 -3.1187 -2.7691
H 1.3365 1.9799 4.5039
H 1.1668 -0.3739 -0.5809
H 1.6466 0.6017 1.7008
C 0.1045 -0.2904 -0.7556
C 1.3831 2.1116 0.2120
H -2.4735 1.8943 -0.8615
N 0.1089 2.1302 -0.4641
O -0.6536 -4.0403 -0.7836
C 0.5923 1.5113 3.8616
H -0.1597 -3.1385 -3.3841
C -0.5611 0.9354 -0.6972
O 1.4653 -2.8232 -0.3009

Structure: CC(=O)NCNc1cccc(S(C)(=O)=O)c1